A relaxed molecule, calculated positions (Å). Atoms in the order of the SMILES, hydrogens last

| atom | x (Å) | y (Å) | z (Å) |
| --- | --- | --- | --- |
| C1 | -1.74 | 1.45 | 1.67 |
| C2 | -0.82 | 0.50 | 1.67 |
| C3 | -0.77 | -0.63 | 0.68 |
| C4 | 0.46 | -0.55 | -0.19 |
| C5 | 0.58 | 0.57 | -1.17 |
| S6 | -0.06 | 0.08 | -2.80 |
| N7 | 1.32 | -1.49 | -0.05 |
| O8 | 2.39 | -1.31 | -0.95 |
| H9 | -2.54 | 1.45 | 0.93 |
| H10 | -1.74 | 2.25 | 2.40 |
| H11 | -0.03 | 0.51 | 2.42 |
| H12 | -0.75 | -1.59 | 1.20 |
| H13 | -1.65 | -0.60 | 0.04 |
| H14 | -0.04 | 1.41 | -0.85 |
| H15 | 1.61 | 0.90 | -1.26 |
| H16 | 0.83 | -0.89 | -3.00 |
| H17 | 2.96 | -2.06 | -0.73 |

Bonds of each atom but hydrogen, with their lengths:
C1: C2 1.32, H9 1.09, H10 1.08
C2: C1 1.32, C3 1.50, H11 1.09
C3: C2 1.50, C4 1.51, H12 1.09, H13 1.09
C4: C3 1.51, C5 1.49, N7 1.28
C5: C4 1.49, S6 1.82, H14 1.09, H15 1.09
S6: C5 1.82, H16 1.33
N7: C4 1.28, O8 1.41
O8: N7 1.41, H17 0.97

Double bonds: C1=C2, C4=N7

SMILES: C=CC/C(CS)=N/O